# Computed tautomers (isolated molecules, 298.15 K, ±0.02 eV)

tautomer A	tautomer B	ΔH (A to B) (eV)	ΔG (A to B) (eV)	B at equilibrium (%)
CN(C)c1cc(=S)cc[nH]1	CN(C)c1cc(S)ccn1	-0.439	-0.485	>99
CN(C)C1=NC=CC(=S)C1	CN(C)c1cc(S)ccn1	-0.720	-0.705	>99
CN(C)c1cc[nH]c(=N)c1	CN(C)c1ccnc(N)c1	-0.588	-0.587	>99
C=C(O)c1ccnc(C(=O)OC)c1	COC(=O)c1cc(C(C)=O)ccn1	-0.471	-0.489	>99
COC(=O)c1cc(C(=N)O)ccn1	COC(=O)c1cc(C(N)=O)ccn1	-0.502	-0.521	>99
COC(=O)c1cc(=N)cc[nH]1	COC(=O)c1cc(N)ccn1	-0.532	-0.529	>99
C=C(O)Oc1ccnc(C(=O)OC)c1	COC(=O)c1cc(OC(C)=O)ccn1	-1.086	-1.104	>99
COC(=O)C1=NC=CC(=S)C1	COC(=O)c1cc(S)ccn1	-1.109	-1.096	>99
COC(=O)c1cc(=S)cc[nH]1	COC(=O)c1cc(S)ccn1	-0.121	-0.137	>99
C=C(O)c1cc(C(=O)OC)ccn1	COC(=O)c1ccnc(C(C)=O)c1	-0.352	-0.385	>99